## Reaction thermochemistry (calculated, gas phase, 298.15 K, ±0.6 kcal/mol)

reaction: heat of reaction (kcal/mol)
CC1CCC(C)CC1 + ClCl (chlorine) ⇌ CC1CCC(C)C(Cl)C1 + Cl (hydrogen chloride): -32.3
CC1CCC(C)CC1 + ClCl (chlorine) ⇌ CC1CCC(C)(Cl)CC1 + Cl (hydrogen chloride): -34.2
CC1CCC(CO)CC1 + ClCl (chlorine) ⇌ CC1CCC(Cl)(CO)CC1 + Cl (hydrogen chloride): -35.4
CC1CCC(CO)CC1 ⇌ CC1CCC(C=O)CC1 + [H][H] (hydrogen): 16.7
CCC1CCC(S)CC1 + ClCl (chlorine) ⇌ CC(Cl)C1CCC(S)CC1 + Cl (hydrogen chloride): -31.5
CCC1CCC(S)CC1 + C (methane) ⇌ CC (ethane) + CC1CCC(S)CC1: 2.1